Calculated reaction thermochemistry (isolated molecules, 298.15 K, ±0.03 eV):

reaction: type | reaction enthalpy (eV) | ΔG (eV)
- FC1CCCC(C2CC2)N1 + chlorine (ClCl) -> FC1(Cl)CCCC(C2CC2)N1 + hydrogen chloride (Cl): chlorination of a saturated carbon | -1.296 | -1.259